# Acidities (computed, isolated molecules, 298.15 K, machine-learned potential, ±0.02 eV)

## NN1CCOC(c2ccccc2)C1

| ion formed | atom | deprotonation enthalpy (eV) |
| --- | --- | --- |
| [NH-]N1CCOC(c2ccccc2)C1 | N | 16.739 |

## COc1ccc(CC(=O)ON=C[SiH3])cc1

| ion formed | atom | deprotonation enthalpy (eV) |
| --- | --- | --- |
| COc1ccc([CH-]C(=O)ON=C[SiH3])cc1 | C | 15.116 |

## CC(=O)Oc1ccc(OC(C)=O)[nH]1

| ion formed | atom | deprotonation enthalpy (eV) |
| --- | --- | --- |
| CC(=O)Oc1ccc(OC(C)=O)[n-]1 | N | 14.636 |
| [CH2-]C(=O)Oc1ccc(OC(C)=O)[nH]1 | C | 15.340 |

## NC(=O)c1cc(CO)cc(Cl)n1

| ion formed | atom | deprotonation enthalpy (eV) |
| --- | --- | --- |
| NC(=O)c1cc(C[O-])cc(Cl)n1 | O | 15.413 |
| [NH-]C(=O)c1cc(CO)cc(Cl)n1 | N | 15.450 |